# Calculated bond strengths (gas phase, 298.15 K, machine-learned potential, ±0.02 eV)

## C=CC(=O)CCC=O

| bond | radicals formed | bond dissociation enthalpy (eV) |
| --- | --- | --- |
| C-C | vinyl radical ([CH]=C) + O=[C]CCC=O | 4.177 |
| C-C | C=C[C]=O + [CH2]CC=O | 3.672 |
| C-C | [CH2]C(=O)C=C + [CH2]C=O | 3.416 |
| C-C | [CH2]CC(=O)C=C + formyl radical ([CH]=O) | 3.678 |
| C-H | [CH]=CC(=O)CCC=O + hydrogen atom ([H]) | 4.791 |
| C-H | C=[C]C(=O)CCC=O + hydrogen atom ([H]) | 4.691 |
| C-H | C=CC(=O)[CH]CC=O + hydrogen atom ([H]) | 4.031 |
| C-H | C=CC(=O)C[CH]C=O + hydrogen atom ([H]) | 3.979 |
| C-H | C=CC(=O)CC[C]=O + hydrogen atom ([H]) | 3.909 |

## C=CCC(=O)CCC=O

| bond | radicals formed | bond dissociation enthalpy (eV) |
| --- | --- | --- |
| C-C | vinyl radical ([CH]=C) + [CH2]C(=O)CCC=O | 4.116 |
| C-C | allyl radical ([CH2]C=C) + O=[C]CCC=O | 3.056 |
| C-C | C=CC[C]=O + [CH2]CC=O | 3.702 |
| C-C | [CH2]C(=O)CC=C + [CH2]C=O | 3.431 |
| C-C | [CH2]CC(=O)CC=C + formyl radical ([CH]=O) | 3.702 |
| C-H | [CH]=CCC(=O)CCC=O + hydrogen atom ([H]) | 4.814 |
| C-H | C=[C]CC(=O)CCC=O + hydrogen atom ([H]) | 4.705 |
| C-H | C=C[CH]C(=O)CCC=O + hydrogen atom ([H]) | 3.514 |
| C-H | C=CCC(=O)[CH]CC=O + hydrogen atom ([H]) | 4.086 |
| C-H | C=CCC(=O)C[CH]C=O + hydrogen atom ([H]) | 4.017 |
| C-H | C=CCC(=O)CC[C]=O + hydrogen atom ([H]) | 3.920 |